Geometry of CC[C@H]1CCN(C=O)C(=O)C1, C8H13NO2, calculated (gas phase, Å, at the energy minimum):

Rotational constants (GHz): 2.301, 0.655, 0.530

24
CC[C@H]1CCN(C=O)C(=O)C1
N 1.2031 -1.7559 -0.0275
C 0.2363 0.2763 -1.0837
H -1.5187 -1.1684 0.3101
C -0.3478 0.6301 0.2772
C 1.2256 -0.8666 -1.1042
H 1.0457 -1.1448 1.9634
H 0.7394 1.1143 -1.5611
H -0.7661 2.8684 -1.4693
H 0.4395 1.0832 0.8916
C -1.4959 1.6261 0.1612
C -1.0911 2.9675 -0.4347
H 0.1030 -2.5547 1.5259
H -1.9246 3.6675 -0.4182
H -0.5757 -0.0247 -1.7546
H -0.2717 3.4109 0.1320
C 2.0693 -2.8425 -0.0408
H 2.6419 -2.9193 -0.9661
C 0.4041 -1.5668 1.1869
O 2.1573 -3.6117 0.8866
H -2.2906 1.1759 -0.4412
H -1.2662 -0.4620 1.9021
H -1.9149 1.7840 1.1577
O 1.9826 -1.0230 -2.0379
C -0.7845 -0.6636 0.9446